## Calculated bond dissociation enthalpy by substituent (isolated molecules, 298.15 K, from a machine-learned potential, ±0.5 kcal/mol)

| substituent | molecule | product | bond dissociation enthalpy (kcal/mol) |
| --- | --- | --- | --- |
| methoxy | COc1ccc([SiH3])o1 | COc1c[c]c([SiH3])o1 + [H] | 118.9 |
| methyl | Cc1ccc([SiH3])o1 | Cc1c[c]c([SiH3])o1 + [H] | 119.2 |
| 4-aminophenyl | Nc1ccc(-c2ccc([SiH3])o2)cc1 | Nc1ccc(-c2c[c]c([SiH3])o2)cc1 + [H] | 119.2 |
| bromo | [SiH3]c1ccc(Br)o1 | [SiH3]c1[c]cc(Br)o1 + [H] | 119.3 |
| propargyl | C#CCc1ccc([SiH3])o1 | C#CCc1c[c]c([SiH3])o1 + [H] | 119.3 |
| H | [SiH3]c1ccco1 | [SiH3]c1[c]cco1 + [H] | 119.4 |
| 4-pyridyl | [SiH3]c1ccc(-c2ccncc2)o1 | [SiH3]c1[c]cc(-c2ccncc2)o1 + [H] | 119.5 |

| substituent | molecule | product | bond dissociation enthalpy (kcal/mol) |
| --- | --- | --- | --- |
| vinyl | C=CCOC(=N)Cc1ccco1 | C=C[CH]OC(=N)Cc1ccco1 + [H] | 83.2 |
| ethynyl | C#CCOC(=N)Cc1ccco1 | C#C[CH]OC(=N)Cc1ccco1 + [H] | 87.5 |
| acetyl | CC(=O)COC(=N)Cc1ccco1 | CC(=O)[CH]OC(=N)Cc1ccco1 + [H] | 90.3 |
| dimethylamino | CN(C)COC(=N)Cc1ccco1 | CN(C)[CH]OC(=N)Cc1ccco1 + [H] | 96.3 |
| propargyl | C#CCCOC(=N)Cc1ccco1 | C#CC[CH]OC(=N)Cc1ccco1 + [H] | 99.0 |
| H | COC(=N)Cc1ccco1 | [CH2]OC(=N)Cc1ccco1 + [H] | 99.3 |
| nitro | N=C(Cc1ccco1)OC[N+](=O)[O-] | N=C(Cc1ccco1)O[CH][N+](=O)[O-] + [H] | 99.5 |
| fluoro | N=C(Cc1ccco1)OCF | N=C(Cc1ccco1)O[CH]F + [H] | 100.3 |

| substituent | molecule | product | bond dissociation enthalpy (kcal/mol) |
| --- | --- | --- | --- |
| methyl | CCNC(=O)NCC#N | CC[N]C(=O)NCC#N + [H] | 103.1 |
| tert-butyl | CC(C)(C)CNC(=O)NCC#N | CC(C)(C)C[N]C(=O)NCC#N + [H] | 103.3 |
| phenyl | N#CCNC(=O)NCc1ccccc1 | N#CCNC(=O)[N]Cc1ccccc1 + [H] | 103.3 |
| hydroxymethyl | N#CCNC(=O)NCCO | N#CCNC(=O)[N]CCO + [H] | 103.5 |
| vinyl | C=CCNC(=O)NCC#N | C=CC[N]C(=O)NCC#N + [H] | 104.0 |
| trifluoromethyl | N#CCNC(=O)NCC(F)(F)F | N#CCNC(=O)[N]CC(F)(F)F + [H] | 104.3 |
| acetamido | CC(=O)NCNC(=O)NCC#N | CC(=O)NC[N]C(=O)NCC#N + [H] | 104.9 |
| carboxy | N#CCNC(=O)NCC(=O)O | N#CCNC(=O)[N]CC(=O)O + [H] | 105.7 |
| fluoro | N#CCNC(=O)NCF | N#CCNC(=O)[N]CF + [H] | 105.7 |
| chloro | N#CCNC(=O)NCCl | N#CCNC(=O)[N]CCl + [H] | 106.1 |
| methoxycarbonyl | COC(=O)CNC(=O)NCC#N | COC(=O)C[N]C(=O)NCC#N + [H] | 106.4 |
| methoxy | COCNC(=O)NCC#N | COC[N]C(=O)NCC#N + [H] | 106.5 |